Computed reaction enthalpies from bond strengths (gas phase, 298.15 K, bond dissociation enthalpies in kcal/mol, machine-learned potential, ±0.6 kcal/mol):

NC(=O)C(NC(=O)c1ccccc1)C(=O)O + O (water) → NO (hydroxylamine) + O=CC(NC(=O)c1ccccc1)C(=O)O: ΔH 67.6 kcal/mol
  broken: N-C in NC(=O)C(NC(=O)c1ccccc1)C(=O)O 107.0, O-H in O (water) 118.6
  formed: N-O in NO (hydroxylamine) 63.6, C-H in O=CC(NC(=O)c1ccccc1)C(=O)O 94.4